Electron affinities of radicals, calculated (isolated molecules, 298.15 K, ±0.8 kcal/mol)

| radical | anion | electron affinity (kcal/mol) |
| --- | --- | --- |
| C[C](C(=O)c1c[nH]c(C(F)(F)F)n1)C1CCCC1SC(F)(F)F | C[C-](C(=O)c1c[nH]c(C(F)(F)F)n1)C1CCCC1SC(F)(F)F | 54.0 |
| CC(C(=O)C1=C[N]C(C(F)(F)F)=N1)C1CCCC1SC(F)(F)F | CC(C(=O)c1c[n-]c(C(F)(F)F)n1)C1CCCC1SC(F)(F)F | 96.3 |